**Calculated conformers (isolated molecules, atoms numbered as in the SMILES, hydrogens last, from a machine-learned potential, ±0.1 kcal/mol)**

CC(=O)NCO[C@H]1C[C@@H](OC[C@H]2CCc3nccnc32)CCN1

conformer: shape | energy above the lowest (kcal/mol)
1: C1-C2-N4-C5 176°; C2-N4-C5-O6 -98°; N4-C5-O6-C7 -81°; C5-O6-C7-C8 -63°; C8-C9-O10-C11 -167°; O6 on C7 equatorial; O10 on C9 equatorial | 0.00
2: C1-C2-N4-C5 -179°; C2-N4-C5-O6 -101°; N4-C5-O6-C7 70°; C5-O6-C7-C8 74°; C8-C9-O10-C11 -164°; O6 on C7 equatorial; O10 on C9 equatorial | 0.27
3: C1-C2-N4-C5 -173°; C2-N4-C5-O6 89°; N4-C5-O6-C7 95°; C5-O6-C7-C8 -56°; C8-C9-O10-C11 -73°; O6 on C7 equatorial; O10 on C9 equatorial | 1.42
4: C1-C2-N4-C5 15°; C2-N4-C5-O6 72°; N4-C5-O6-C7 173°; C5-O6-C7-C8 165°; C8-C9-O10-C11 56°; O6 on C7 equatorial; O10 on C9 equatorial | 2.77
5: C1-C2-N4-C5 175°; C2-N4-C5-O6 -87°; N4-C5-O6-C7 -48°; C5-O6-C7-C8 -176°; C8-C9-O10-C11 -125°; O6 on C7 equatorial; O10 on C9 equatorial | 3.69

N#Cc1ccc(/C=C/C(=O)OCO)cc1

1: C5-C6-C7-C8 179°; C7-C8-C9-O10 0°; C8-C9-O11-C12 -178°; C9-O11-C12-O13 -68°; O11-C12-O13-H22 73°; hydrogen bond O13-H···O10 2.20 Å | 0.00
2: C5-C6-C7-C8 -6°; C7-C8-C9-O10 179°; C8-C9-O11-C12 -179°; C9-O11-C12-O13 -68°; O11-C12-O13-H22 74°; hydrogen bond O13-H···O10 2.21 Å | 0.55
3: C5-C6-C7-C8 178°; C7-C8-C9-O10 -1°; C8-C9-O11-C12 -180°; C9-O11-C12-O13 -179°; O11-C12-O13-H22 -71° | 3.62
4: C5-C6-C7-C8 2°; C7-C8-C9-O10 177°; C8-C9-O11-C12 179°; C9-O11-C12-O13 -177°; O11-C12-O13-H22 -72° | 4.18

CO[C@H]1C[C@H](/C=N/c2nnn[nH]2)CC[C@@H]1C(N)=O

1: C1-O2-C3-C4 74°; C4-C5-C6-N7 -121°; C6-N7-C8-N9 17°; C14-C15-C16-N17 55°; C15-C16-N17-H33 172°; O2 on C3 axial; C6 on C5 equatorial; C16 on C15 axial | 0.00
2: C1-O2-C3-C4 72°; C4-C5-C6-N7 -3°; C6-N7-C8-N9 -14°; C14-C15-C16-N17 53°; C15-C16-N17-H33 11°; O2 on C3 axial; C6 on C5 equatorial; C16 on C15 axial | 0.17
3: C1-O2-C3-C4 70°; C4-C5-C6-N7 120°; C6-N7-C8-N9 -3°; C14-C15-C16-N17 57°; C15-C16-N17-H33 173°; O2 on C3 axial; C6 on C5 equatorial; C16 on C15 axial | 0.17
4: C1-O2-C3-C4 158°; C4-C5-C6-N7 -4°; C6-N7-C8-N9 -11°; C14-C15-C16-N17 47°; C15-C16-N17-H33 172°; O2 on C3 axial; C6 on C5 equatorial; C16 on C15 axial | 0.66
5: C1-O2-C3-C4 157°; C4-C5-C6-N7 120°; C6-N7-C8-N9 -6°; C14-C15-C16-N17 55°; C15-C16-N17-H33 174°; O2 on C3 axial; C6 on C5 equatorial; C16 on C15 axial | 0.74

CO[C@H]1C[C@H](/C=N\c2nnn[nH]2)CC[C@H]1C(N)=O

1: C1-O2-C3-C4 70°; C4-C5-C6-N7 95°; C6-N7-C8-N9 -35°; C14-C15-C16-N17 95°; C15-C16-N17-H33 -173°; O2 on C3 axial; C6 on C5 equatorial; C16 on C15 equatorial; hydrogen bond N17-H···O2 1.98 Å | 0.00
2: C1-O2-C3-C4 77°; C4-C5-C6-N7 152°; C6-N7-C8-N9 12°; C14-C15-C16-N17 158°; C15-C16-N17-H33 174°; O2 on C3 equatorial; C6 on C5 axial; C16 on C15 axial; hydrogen bond N17-H···O2 1.95 Å | 4.53
3: C1-O2-C3-C4 159°; C4-C5-C6-N7 143°; C6-N7-C8-N9 32°; C14-C15-C16-N17 -168°; C15-C16-N17-H33 14°; O2 on C3 axial; C6 on C5 equatorial; C16 on C15 equatorial | 5.44
4: C1-O2-C3-C4 94°; C4-C5-C6-N7 -41°; C6-N7-C8-N9 -54°; C14-C15-C16-N17 -12°; C15-C16-N17-H33 15°; O2 on C3 axial; C6 on C5 equatorial; C16 on C15 equatorial | 6.24

CCCC[SiH3]

1: C1-C2-C3-C4 -180°; C2-C3-C4-Si5 180° | 0.00
2: C1-C2-C3-C4 63°; C2-C3-C4-Si5 176° | 0.53
3: C1-C2-C3-C4 177°; C2-C3-C4-Si5 70° | 0.71
4: C1-C2-C3-C4 -59°; C2-C3-C4-Si5 -58° | 0.90
5: C1-C2-C3-C4 63°; C2-C3-C4-Si5 -97° | 2.74

CN(C)c1ccc(OC(=O)[C@H]2C[C@H]3SCC[C@H]3[C@H]2Br)nn1

1: C1-N2-C4-C5 168°; C6-C7-O8-C9 -63°; C7-O8-C9-O10 -3°; O8-C9-C11-C12 -178° | 0.00
2: C1-N2-C4-C5 -20°; C6-C7-O8-C9 67°; C7-O8-C9-O10 3°; O8-C9-C11-C12 -2° | 0.99
3: C1-N2-C4-C5 168°; C6-C7-O8-C9 -63°; C7-O8-C9-O10 -4°; O8-C9-C11-C12 -176° | 1.60